Enthalpies of isomers (computed, gas phase, 298.15 K)

**C12H14O2S (±0.2 kcal/mol)**

| isomer | relative enthalpy (kcal/mol) |
| --- | --- |
| CS(=O)(=O)/C(=C/c1ccccc1)C1CC1 | 0.0 |
| CS(=O)(=O)/C(=C\c1ccccc1)C1CC1 | 3.2 |

**C6H10O2S2 (±0.2 kcal/mol)**

| isomer | relative enthalpy (kcal/mol) |
| --- | --- |
| C[S@](=O)[C@H]1CC[C@H](S)C1=O | 0.4 |
| C[S@](=O)[C@@H]1CC[C@H](S)C1=O | 0.0 |
| C[S@](=O)[C@@H]1CC[C@@H](S)C1=O | 0.1 |
| C[S@](=O)[C@H]1CC[C@@H](S)C1=O | 0.8 |

**C5H9NS3 (±0.19 kcal/mol)**

| isomer | relative enthalpy (kcal/mol) |
| --- | --- |
| N[C@H]1S[C@@H]2SCC[C@@H]2S1 | 0.4 |
| N[C@H]1S[C@@H]2SCC[C@H]2S1 | 6.4 |
| N[C@H]1S[C@H]2SCC[C@@H]2S1 | 6.4 |
| N[C@H]1S[C@H]2SCC[C@H]2S1 | 0.0 |

**C12H21NOS (±0.2 kcal/mol)**

| isomer | relative enthalpy (kcal/mol) |
| --- | --- |
| C1CC[C@H]2[C@@H]3NCOC[C@H]3CC[C@H]2SC1 | 2.6 |
| C1CC[C@H]2[C@H]3NCOC[C@H]3CC[C@@H]2SC1 | 7.1 |
| C1CC[C@H]2[C@H]3NCOC[C@@H]3CC[C@H]2SC1 | 4.5 |
| C1CC[C@H]2[C@@H]3NCOC[C@H]3CC[C@@H]2SC1 | 0.0 |

**C13H13NO (±0.2 kcal/mol)**

| isomer | relative enthalpy (kcal/mol) |
| --- | --- |
| N#Cc1ccc(C/C(O)=C/C2CC2)cc1 | 0.0 |
| N#Cc1ccc(C/C(O)=C\C2CC2)cc1 | 2.6 |

**C7H9NS (±0.4 kcal/mol)**

| isomer | relative enthalpy (kcal/mol) |
| --- | --- |
| CSc1ccc(C)cn1 | 0.0 |
| NCc1cccc(S)c1 | 2.6 |

**C5H6O3 (±0.4 kcal/mol)**

| isomer | relative enthalpy (kcal/mol) |
| --- | --- |
| OCc1ccc(O)o1 | 0.0 |
| COc1ccc(O)o1 | 9.0 |
| OCc1cocc1O | 3.9 |
| COc1cocc1O | 16.2 |

**C12H13FOS (±0.2 kcal/mol)**

| isomer | relative enthalpy (kcal/mol) |
| --- | --- |
| C=C[C@H](O/C=C/c1ccc(F)cc1)SC | 1.2 |
| C=C[C@H](O/C=C\c1ccc(F)cc1)SC | 0.0 |